Tautomers (computed, gas phase, 298.15 K, machine-learned potential, ±2 kJ/mol):

{"tautomer_a": "O=C(CCl)CCl", "tautomer_b": "OC(=CCl)CCl", "delta_h_a_to_b_kj_per_mol": 23.1, "delta_g_a_to_b_kj_per_mol": 23.3}
{"tautomer_a": "CC(=O)NN1CCC(N(C)C)CC1", "tautomer_b": "C=C(O)NN1CCC(N(C)C)CC1", "delta_h_a_to_b_kj_per_mol": 87.9, "delta_g_a_to_b_kj_per_mol": 91.8}
{"tautomer_a": "CC(=O)NN1CCC(N(C)C)CC1", "tautomer_b": "CC(O)=NN1CCC(N(C)C)CC1", "delta_h_a_to_b_kj_per_mol": 16.5, "delta_g_a_to_b_kj_per_mol": 19.3}
{"tautomer_a": "COc1ccc(C=CS)cc1", "tautomer_b": "COc1ccc(CC=S)cc1", "delta_h_a_to_b_kj_per_mol": 14.3, "delta_g_a_to_b_kj_per_mol": 16.1}